Calculated reaction thermochemistry (gas phase, 298.15 K, from a machine-learned potential, ±0.03 eV)

| reaction | type | ΔH (eV) | Gibbs energy of reaction (eV) |
| --- | --- | --- | --- |
| O=Cc1cccc(CCBr)c1 + ClCl = O=Cc1cc(CCBr)ccc1Cl + Cl | chlorination of the aromatic ring | -1.187 | -1.138 |
| O=Cc1cccc(CCBr)c1 + C#N = N#CC(O)c1cccc(CCBr)c1 | addition of hydrogen cyanide to the carbonyl group | -0.348 | 0.128 |
| O=Cc1cccc(CCBr)c1 + [H][H] = OCc1cccc(CCBr)c1 | hydrogenation of the C=O bond | -0.603 | -0.245 |
| O=Cc1cccc(CCBr)c1 + CN = CN=Cc1cccc(CCBr)c1 + O | imine formation with methylamine | -0.231 | -0.175 |
| O=Cc1cccc(CCBr)c1 + ClCl = O=Cc1cccc(C(Cl)CBr)c1 + Cl | chlorination of a saturated carbon | -1.237 | -1.184 |
| O=Cc1cccc(CCBr)c1 + Cl = O=Cc1cccc(CCCl)c1 + Br | exchange of bromine for chlorine | 0.095 | 0.092 |
| O=Cc1cccc(CCBr)c1 = C=Cc1cccc(C=O)c1 + Br | loss of hydrogen bromide | 0.648 | 0.192 |
| O=Cc1cccc(CCBr)c1 + OO = O=C(O)c1cccc(CCBr)c1 + O | oxidation of the C(=O)-H group with hydrogen peroxide | -3.783 | -3.717 |